**Geometry (calculated, isolated molecules, Å, at the energy minimum)**

42
C11H22BBrClFN2O3
H -1.698 3.367 2.664
C 2.681 -2.551 0.242
C 2.233 -0.951 -1.468
C 3.753 -3.409 -0.404
H -2.983 -0.001 2.340
H -4.536 2.430 -2.675
H 1.415 0.274 -2.998
O 1.771 -2.014 -0.735
H -1.388 0.260 3.075
H 1.067 -2.709 1.655
C 1.828 -3.344 1.206
H 2.844 -0.278 -0.863
O -3.608 2.201 -2.584
H 4.379 -3.852 0.371
C -1.117 2.755 1.974
Br 1.487 2.317 -0.955
H -2.733 1.346 3.455
H -0.839 1.494 -2.792
C 0.261 0.686 -1.258
C -0.252 0.175 0.105
H -2.374 0.155 0.234
H 0.375 -1.055 -2.463
N -1.959 1.639 1.546
H 4.383 -2.831 -1.074
F 3.063 -1.402 -2.496
O -4.103 2.404 -0.278
H -0.205 2.433 2.478
H 3.140 -1.705 0.764
H -0.835 3.373 1.128
C 1.055 -0.270 -2.127
C -1.724 1.834 -0.912
Cl 0.901 0.239 1.452
H 1.340 -4.164 0.680
C -1.613 0.933 0.326
H -0.445 -0.887 -0.029
C -2.271 0.758 2.663
H 2.448 -3.761 1.998
H -3.648 2.299 0.577
H -1.221 2.787 -0.692
B -3.224 2.153 -1.281
N -0.935 1.082 -1.876
H 3.287 -4.211 -0.975
SMILES: CC(C)O[C@@H](F)C[C@@]1(Br)N[C@@H](B(O)O)[C@H](N(C)C)[C@@H]1Cl

42
C11H22BBrClFN2O3
H 2.940 4.466 -1.574
C -0.581 -2.496 0.426
C 2.162 4.712 -0.851
H 1.147 -4.596 0.017
Cl 0.793 -2.132 -1.934
H 1.304 4.866 -3.475
H 1.673 0.685 -1.220
H 2.340 4.137 0.057
N -1.165 -0.279 0.283
H 0.623 6.227 -2.576
H 0.316 -2.536 2.950
F -1.056 2.386 -0.469
H 1.654 -3.210 2.015
H -1.174 -2.868 -0.411
H -0.547 -4.995 -0.317
H 0.092 0.579 -1.995
H 1.555 -1.885 0.252
H -1.663 0.587 0.422
H -0.977 -1.226 2.126
H -2.316 -3.658 1.755
H -0.430 4.916 -3.132
O 0.695 3.010 -1.753
C 0.592 -1.697 -0.203
C 0.603 0.791 -1.055
C -1.420 -1.423 1.138
C 0.168 -4.781 0.475
H 0.012 4.661 -0.726
C 0.630 -3.395 2.363
H 0.797 2.530 0.240
H 0.644 -4.270 3.010
O -3.155 -3.168 1.711
H 2.240 5.769 -0.601
B -2.916 -1.885 1.338
C 0.556 5.153 -2.737
Br 1.343 0.300 1.760
H -4.787 -1.391 1.324
C 0.156 -0.230 -0.042
C 0.326 2.231 -0.696
H 0.250 -5.654 1.120
C 0.799 4.414 -1.442
N -0.298 -3.647 1.266
O -3.927 -0.997 1.160
SMILES: CC(C)O[C@@H](F)C[C@@]1(Br)N[C@@H](B(O)O)[C@H](N(C)C)[C@H]1Cl

43
C18H23NO
H -1.041 0.557 -3.099
H -3.609 -1.105 -0.291
H 2.765 -0.394 -0.958
C 2.816 -0.200 4.618
H 0.809 -0.400 0.656
C -0.538 -2.461 -2.900
C 2.651 0.242 2.254
C 0.725 0.307 -0.175
C 1.680 1.218 2.491
H 0.906 3.073 1.670
H 0.864 -1.916 -1.075
C 1.862 0.782 4.866
C 0.760 -1.051 -1.750
H -0.788 -2.795 -3.905
C -2.000 1.698 -1.535
H 3.972 -1.207 3.116
C -2.785 -0.394 -0.391
H -2.288 2.507 -2.209
C -1.534 -1.112 -0.891
C -3.184 0.768 -1.297
H -4.011 1.318 -0.847
C -0.795 0.956 -2.114
H -1.702 2.159 -0.591
H -1.212 -1.836 -0.134
H 0.578 2.269 4.002
C 1.791 -0.031 -1.278
H 0.021 1.663 -2.256
H -0.181 -3.326 -2.328
H 2.985 0.052 1.244
H -2.579 -0.003 0.610
H -2.472 -2.707 -2.030
N 0.659 1.679 0.253
C 1.060 2.025 1.413
C 1.310 1.494 3.810
H -2.286 -1.215 -2.923
C 3.216 -0.460 3.312
H -3.550 0.389 -2.255
C -1.787 -1.876 -2.216
C -0.360 -0.186 -1.192
H 3.254 -0.750 5.438
H 1.557 0.998 5.880
O 0.554 -1.544 -3.043
H 1.907 0.814 -1.951
SMILES: C(=N/[C@@H]1C[C@@H]2OCC[C@@H]3CCCC[C@@]321)/c1ccccc1

26
C9H11NO4S
O 1.637 -1.012 1.857
O 1.309 2.520 -0.724
C -0.331 -0.414 -1.355
H -3.414 0.990 -1.134
H 1.453 -0.962 -2.418
C -1.845 -1.838 -0.122
O 3.109 1.699 0.796
H 0.543 2.055 1.936
C 0.669 1.140 1.363
C -0.585 -1.592 -0.652
H 1.031 0.742 -2.537
N 2.045 0.181 -0.821
O 0.823 0.232 3.529
C -2.867 -0.908 -0.292
H -1.159 1.434 -2.054
H 2.338 -0.608 -0.257
H -3.848 -1.099 0.120
C -2.624 0.265 -0.997
H -0.270 0.881 0.874
C 1.111 0.001 2.242
H 1.120 -0.544 4.023
H -2.031 -2.754 0.421
S 1.882 1.506 0.099
H 0.209 -2.313 -0.506
C -1.359 0.511 -1.526
C 1.055 -0.112 -1.866
SMILES: O=C(O)CS(=O)(=O)NCc1ccccc1